## Calculated bond dissociation enthalpies (isolated molecules, 298.15 K, from a machine-learned potential, ±2 kJ/mol)

### COC(=O)COc1cccc(C#N)c1

bond,radicals formed,bond dissociation enthalpy (kJ/mol)
C-O,[CH2]C(=O)OC + N#Cc1cccc([O])c1,261.4
C-C,CO[C]=O + [CH2]Oc1cccc(C#N)c1,371.5
C-O,[CH3] + N#Cc1cccc(OCC([O])=O)c1,377.3
C-H,COC(=O)[CH]Oc1cccc(C#N)c1 + [H],381.0
C-H,[CH2]OC(=O)COc1cccc(C#N)c1 + [H],419.0
C-O,C[O] + N#Cc1cccc(OC[C]=O)c1,420.2
C-O,COC(=O)C[O] + N#Cc1c[c]ccc1,431.9
C-H,COC(=O)COc1[c]ccc(C#N)c1 + [H],474.5
C-H,COC(=O)COc1c[c]cc(C#N)c1 + [H],474.7
C-H,COC(=O)COc1[c]c(C#N)ccc1 + [H],477.6
C-H,COC(=O)COc1cc[c]c(C#N)c1 + [H],483.3
C-C,COC(=O)COc1c[c]ccc1 + [C]#N,559.6

### COC(=O)COc1cccc(C(N)=O)c1

bond,radicals formed,bond dissociation enthalpy (kJ/mol)
C-O,[CH2]C(=O)OC + NC(=O)c1cccc([O])c1,255.3
C-C,CO[C]=O + [CH2]Oc1cccc(C(N)=O)c1,372.1
C-O,[CH3] + NC(=O)c1cccc(OCC([O])=O)c1,374.6
C-H,COC(=O)[CH]Oc1cccc(C(N)=O)c1 + [H],378.4
C-N,COC(=O)COc1cccc([C]=O)c1 + [NH2],411.6
C-H,[CH2]OC(=O)COc1cccc(C(N)=O)c1 + [H],419.1
C-O,C[O] + NC(=O)c1cccc(OC[C]=O)c1,419.8
C-C,COC(=O)COc1c[c]ccc1 + N[C]=O,423.8
C-O,COC(=O)C[O] + NC(=O)c1c[c]ccc1,433.1
C-H,COC(=O)COc1[c]c(C(N)=O)ccc1 + [H],461.8
N-H,COC(=O)COc1cccc(C([NH])=O)c1 + [H],463.0
C-H,COC(=O)COc1cc[c]c(C(N)=O)c1 + [H],468.2
C-H,COC(=O)COc1c[c]cc(C(N)=O)c1 + [H],472.5
C-H,COC(=O)COc1[c]ccc(C(N)=O)c1 + [H],474.3

### COC(=O)COc1cccc(CO)c1

bond,radicals formed,bond dissociation enthalpy (kJ/mol)
C-O,[CH2]C(=O)OC + [O]c1cccc(CO)c1,251.7
C-O,[CH2]c1cccc(OCC(=O)OC)c1 + [OH],341.9
C-H,COC(=O)COc1cccc([CH]O)c1 + [H],349.7
C-C,CO[C]=O + [CH2]Oc1cccc(CO)c1,371.2
C-O,[CH3] + [O]C(=O)COc1cccc(CO)c1,373.2
C-H,COC(=O)[CH]Oc1cccc(CO)c1 + [H],377.0
C-C,COC(=O)COc1c[c]ccc1 + [CH2]O,417.2
C-O,C[O] + O=[C]COc1cccc(CO)c1,417.6
C-H,[CH2]OC(=O)COc1cccc(CO)c1 + [H],420.6
C-O,COC(=O)C[O] + OCc1c[c]ccc1,430.9
O-H,COC(=O)COc1cccc(C[O])c1 + [H],440.1
C-H,COC(=O)COc1c[c]cc(CO)c1 + [H],471.6
C-H,COC(=O)COc1[c]c(CO)ccc1 + [H],472.5
C-H,COC(=O)COc1[c]ccc(CO)c1 + [H],473.4
C-H,COC(=O)COc1cc[c]c(CO)c1 + [H],475.9